# Bond dissociation enthalpies (computed, gas phase, 298.15 K, ±0.5 kcal/mol)

## CC(=O)CC1CCC=CC1Br

bond: radicals formed | bond dissociation enthalpy (kcal/mol)
C-C: methyl radical ([CH3]) + O=[C]CC1CCC=CC1Br | 85.6
C-C: acetyl radical (C[C]=O) + [CH2]C1CCC=CC1Br | 85.5
C-C: [CH2]C(C)=O + BrC1[CH]CCC=C1 | 81.3
C-Br: CC(=O)CC1[CH]C=CCC1 + bromine atom ([Br]) | 58.3
C-H: [CH2]C(=O)CC1CCC=CC1Br + hydrogen atom ([H]) | 96.6
C-H: CC(=O)[CH]C1CCC=CC1Br + hydrogen atom ([H]) | 93.4
C-H: CC(=O)C[C]1CCC=CC1Br + hydrogen atom ([H]) | 94.1
C-H: CC(=O)CC1[CH]CC=CC1Br + hydrogen atom ([H]) | 99.5
C-H: CC(=O)CC1C[CH]C=CC1Br + hydrogen atom ([H]) | 83.0
C-H: CC(=O)CC1CC[C]=CC1Br + hydrogen atom ([H]) | 109.8
C-H: CC(=O)CC1CCC=[C]C1Br + hydrogen atom ([H]) | 111.2
C-H: CC(=O)CC1CCC=C[C]1Br + hydrogen atom ([H]) | 86.3

## O=Cc1cccc(C(=O)CBr)c1

C-C: formyl radical ([CH]=O) + O=C(CBr)c1c[c]ccc1 | 98.7
C-C: O=Cc1c[c]ccc1 + O=[C]CBr | 96.8
C-C: O=[C]c1cccc(C=O)c1 + [CH2]Br | 81.7
C-Br: [CH2]C(=O)c1cccc(C=O)c1 + bromine atom ([Br]) | 62.0
C-H: O=[C]c1cccc(C(=O)CBr)c1 + hydrogen atom ([H]) | 91.2
C-H: O=Cc1[c]ccc(C(=O)CBr)c1 + hydrogen atom ([H]) | 113.6
C-H: O=Cc1c[c]cc(C(=O)CBr)c1 + hydrogen atom ([H]) | 113.3
C-H: O=Cc1cc[c]c(C(=O)CBr)c1 + hydrogen atom ([H]) | 112.2
C-H: O=Cc1cccc(C(=O)[CH]Br)c1 + hydrogen atom ([H]) | 91.6
C-H: O=Cc1[c]c(C(=O)CBr)ccc1 + hydrogen atom ([H]) | 112.7

## C=Cc1nccc(CO)n1

C-C: vinyl radical ([CH]=C) + OCc1ccn[c]n1 | 115.3
C-C: C=Cc1n[c]ccn1 + [CH2]O | 96.9
C-O: [CH2]c1ccnc(C=C)n1 + hydroxyl radical ([OH]) | 85.2
C-H: [CH]=Cc1nccc(CO)n1 + hydrogen atom ([H]) | 112.5
C-H: C=[C]c1nccc(CO)n1 + hydrogen atom ([H]) | 112.4
C-H: C=Cc1n[c]cc(CO)n1 + hydrogen atom ([H]) | 106.9
C-H: C=Cc1nc[c]c(CO)n1 + hydrogen atom ([H]) | 114.9
C-H: C=Cc1nccc([CH]O)n1 + hydrogen atom ([H]) | 79.1
O-H: C=Cc1nccc(C[O])n1 + hydrogen atom ([H]) | 106.5

## CC(C)c1cccc2ccc(F)cc12

C-C: methyl radical ([CH3]) + C[CH]c1cccc2ccc(F)cc12 | 74.9
C-C: isopropyl radical (C[CH]C) + Fc1ccc2ccc[c]c2c1 | 100.2
C-F: CC(C)c1cccc2cc[c]cc12 + fluorine atom ([F]) | 126.6
C-H: [CH2]C(C)c1cccc2ccc(F)cc12 + hydrogen atom ([H]) | 101.5
C-H: C[C](C)c1cccc2ccc(F)cc12 + hydrogen atom ([H]) | 89.1
C-H: CC(C)c1[c]ccc2ccc(F)cc12 + hydrogen atom ([H]) | 111.5
C-H: CC(C)c1c[c]cc2ccc(F)cc12 + hydrogen atom ([H]) | 112.7
C-H: CC(C)c1cc[c]c2ccc(F)cc12 + hydrogen atom ([H]) | 113.3
C-H: CC(C)c1cccc2[c]cc(F)cc12 + hydrogen atom ([H]) | 113.3
C-H: CC(C)c1cccc2c[c]c(F)cc12 + hydrogen atom ([H]) | 115.2
C-H: CC(C)c1cccc2ccc(F)[c]c12 + hydrogen atom ([H]) | 114.1

## NCC1CCCCNC1

C-N: amino radical ([NH2]) + [CH2]C1CCCCNC1 | 85.7
C-C: [CH2]N + [CH]1CCCCNC1 | 78.8
N-H: [NH]CC1CCCCNC1 + hydrogen atom ([H]) | 99.3
C-H: N[CH]C1CCCCNC1 + hydrogen atom ([H]) | 91.7
C-H: NC[C]1CCCCNC1 + hydrogen atom ([H]) | 95.1
C-H: NCC1[CH]CCCNC1 + hydrogen atom ([H]) | 96.3
C-H: NCC1C[CH]CCNC1 + hydrogen atom ([H]) | 96.2
C-H: NCC1CC[CH]CNC1 + hydrogen atom ([H]) | 96.5
C-H: NCC1CCC[CH]NC1 + hydrogen atom ([H]) | 90.2
N-H: NCC1CCCC[N]C1 + hydrogen atom ([H]) | 94.2
C-H: NCC1[CH]NCCCC1 + hydrogen atom ([H]) | 89.8

## CCc1cccnc1C#N

C-C: methyl radical ([CH3]) + [CH2]c1cccnc1C#N | 78.3
C-C: ethyl radical ([CH2]C) + N#Cc1[c]cccn1 | 105.7
C-C: CCc1[c]nccc1 + [C]#N | 126.9
C-H: [CH2]Cc1cccnc1C#N + hydrogen atom ([H]) | 102.4
C-H: C[CH]c1cccnc1C#N + hydrogen atom ([H]) | 87.6
C-H: CCc1[c]ccnc1C#N + hydrogen atom ([H]) | 112.7
C-H: CCc1c[c]cnc1C#N + hydrogen atom ([H]) | 113.5
C-H: CCc1cc[c]nc1C#N + hydrogen atom ([H]) | 108.4

## CN(C)CC(=O)NCN

C-N: methyl radical ([CH3]) + C[N]CC(=O)NCN | 78.0
C-N: C[N]C + [CH2]C(=O)NCN | 78.0
C-C: [CH2]N(C)C + NCN[C]=O | 81.5
C-N: CN(C)C[C]=O + [NH]CN | 98.2
C-N: CN(C)CC([NH])=O + [CH2]N | 96.0
C-N: [CH2]NC(=O)CN(C)C + amino radical ([NH2]) | 82.4
C-H: [CH2]N(C)CC(=O)NCN + hydrogen atom ([H]) | 93.8
C-H: CN(C)[CH]C(=O)NCN + hydrogen atom ([H]) | 89.3
N-H: CN(C)CC(=O)[N]CN + hydrogen atom ([H]) | 111.3
C-H: CN(C)CC(=O)N[CH]N + hydrogen atom ([H]) | 93.3
N-H: CN(C)CC(=O)NC[NH] + hydrogen atom ([H]) | 101.8

## CCNCC=O

C-C: methyl radical ([CH3]) + [CH2]NCC=O | 82.2
C-N: ethyl radical ([CH2]C) + [NH]CC=O | 82.6
C-N: CC[NH] + [CH2]C=O | 75.6
C-C: [CH2]NCC + formyl radical ([CH]=O) | 75.8
C-H: [CH2]CNCC=O + hydrogen atom ([H]) | 101.8
C-H: C[CH]NCC=O + hydrogen atom ([H]) | 91.5
N-H: CC[N]CC=O + hydrogen atom ([H]) | 95.2
C-H: CCN[CH]C=O + hydrogen atom ([H]) | 73.3
C-H: CCNC[C]=O + hydrogen atom ([H]) | 88.3